Conformers, computed (isolated molecules, atoms numbered as in the SMILES, hydrogens last, machine-learned potential, ±0.4 kJ/mol):

N[C@@H]1CC[C@@H](CCC[C@H]2NCC[C@H]3CCCC[C@H]32)CN1

| conformer | shape | relative energy (kJ/mol) |
| --- | --- | --- |
| 1 | H21-N1-C2-C3 -57°; C4-C5-C6-C7 -64°; C5-C6-C7-C8 -178°; C6-C7-C8-C9 -96°; C7-C8-C9-N10 54° | 0.00 |
| 2 | H21-N1-C2-C3 173°; C4-C5-C6-C7 -143°; C5-C6-C7-C8 -61°; C6-C7-C8-C9 -174°; C7-C8-C9-N10 167° | 4.06 |
| 3 | H21-N1-C2-C3 -57°; C4-C5-C6-C7 83°; C5-C6-C7-C8 -65°; C6-C7-C8-C9 -165°; C7-C8-C9-N10 166° | 7.18 |
| 4 | H21-N1-C2-C3 173°; C4-C5-C6-C7 -62°; C5-C6-C7-C8 -175°; C6-C7-C8-C9 89°; C7-C8-C9-N10 -48° | 9.90 |
| 5 | H21-N1-C2-C3 173°; C4-C5-C6-C7 69°; C5-C6-C7-C8 -171°; C6-C7-C8-C9 99°; C7-C8-C9-N10 174° | 10.66 |

N[C@H]1CC[C@H](CCCc2cnsc2)CC1

| conformer | shape | relative energy (kJ/mol) |
| --- | --- | --- |
| 1 | H16-N1-C2-C3 179°; C4-C5-C6-C7 62°; C5-C6-C7-C8 176°; C6-C7-C8-C9 61°; C7-C8-C9-C10 -103°; N1 on C2 equatorial; C6 on C5 equatorial | 0.00 |
| 2 | H16-N1-C2-C3 -63°; C4-C5-C6-C7 63°; C5-C6-C7-C8 176°; C6-C7-C8-C9 -65°; C7-C8-C9-C10 -73°; N1 on C2 equatorial; C6 on C5 equatorial | 0.70 |
| 3 | H16-N1-C2-C3 -63°; C4-C5-C6-C7 58°; C5-C6-C7-C8 59°; C6-C7-C8-C9 59°; C7-C8-C9-C10 -106°; N1 on C2 equatorial; C6 on C5 equatorial | 0.85 |
| 4 | H16-N1-C2-C3 179°; C4-C5-C6-C7 56°; C5-C6-C7-C8 58°; C6-C7-C8-C9 178°; C7-C8-C9-C10 -79°; N1 on C2 equatorial; C6 on C5 equatorial | 1.14 |
| 5 | H16-N1-C2-C3 -63°; C4-C5-C6-C7 173°; C5-C6-C7-C8 -175°; C6-C7-C8-C9 -179°; C7-C8-C9-C10 86°; N1 on C2 equatorial; C6 on C5 equatorial | 1.56 |

N[C@@H]1CC[C@@H](CO)[C@]2(F)SCC[C@@]12Br

| conformer | shape | relative energy (kJ/mol) |
| --- | --- | --- |
| 1 | H15-N1-C2-C3 54°; C4-C5-C6-O7 53°; C5-C6-O7-H25 55°; N1 on C2 equatorial; C6 on C5 equatorial; F9 on C8 axial; S10 on C8 equatorial; C12 on C13 equatorial; Br14 on C13 axial | 0.00 |
| 2 | H15-N1-C2-C3 54°; C4-C5-C6-O7 -62°; C5-C6-O7-H25 179°; N1 on C2 equatorial; C6 on C5 equatorial; F9 on C8 axial; S10 on C8 equatorial; C12 on C13 equatorial; Br14 on C13 axial | 2.85 |
| 3 | H15-N1-C2-C3 54°; C4-C5-C6-O7 -61°; C5-C6-O7-H25 -71°; N1 on C2 equatorial; C6 on C5 equatorial; F9 on C8 axial; S10 on C8 equatorial; C12 on C13 equatorial; Br14 on C13 axial | 3.52 |
| 4 | H15-N1-C2-C3 -173°; C4-C5-C6-O7 -176°; C5-C6-O7-H25 59°; N1 on C2 equatorial; C6 on C5 equatorial; F9 on C8 axial; S10 on C8 equatorial; C12 on C13 equatorial; Br14 on C13 axial | 5.45 |
| 5 | H15-N1-C2-C3 -63°; C4-C5-C6-O7 -167°; C5-C6-O7-H25 -159°; N1 on C2 equatorial; C6 on C5 equatorial; F9 on C8 axial; S10 on C8 equatorial; C12 on C13 equatorial; Br14 on C13 axial | 6.26 |

N[C@@H]1CC[C@H](CO)[C@@]2(F)SCC[C@@]12Br

| conformer | shape | relative energy (kJ/mol) |
| --- | --- | --- |
| 1 | H15-N1-C2-C3 55°; C4-C5-C6-O7 161°; C5-C6-O7-H25 62°; N1 on C2 equatorial; C6 on C5 axial; F9 on C8 equatorial; S10 on C8 axial; C12 on C13 equatorial; Br14 on C13 axial | 0.00 |
| 2 | H15-N1-C2-C3 -173°; C4-C5-C6-O7 162°; C5-C6-O7-H25 62°; N1 on C2 equatorial; C6 on C5 axial; F9 on C8 equatorial; S10 on C8 axial; C12 on C13 equatorial; Br14 on C13 axial | 2.85 |
| 3 | H15-N1-C2-C3 -174°; C4-C5-C6-O7 -50°; C5-C6-O7-H25 -64°; N1 on C2 axial; C6 on C5 equatorial; F9 on C8 axial; S10 on C8 equatorial; C12 on C13 axial; Br14 on C13 equatorial | 14.57 |
| 4 | H15-N1-C2-C3 -173°; C4-C5-C6-O7 162°; C5-C6-O7-H25 63°; N1 on C2 equatorial; C6 on C5 axial; F9 on C8 equatorial; S10 on C8 axial; C12 on C13 equatorial; Br14 on C13 axial | 15.24 |
| 5 | H15-N1-C2-C3 -55°; C4-C5-C6-O7 69°; C5-C6-O7-H25 179°; N1 on C2 equatorial; C6 on C5 axial; F9 on C8 equatorial; S10 on C8 axial; C12 on C13 equatorial; Br14 on C13 axial | 15.98 |